**Reaction enthalpies from bond strengths (calculated, isolated molecules, 298.15 K, bond dissociation enthalpies in kJ/mol, ±2 kJ/mol)**

CC#CC=CN(C)CC(=O)OC + methane (C) → CC#CC=CN(C)C + methyl acetate (COC(C)=O); broken N-C in CC#CC=CN(C)CC(=O)OC 252.3, C-H in methane (C) 438.0; formed N-C in CC#CC=CN(C)C 266.3, C-H in methyl acetate (COC(C)=O) 412.1; ΔH 690.3 - 678.4 = 11.9 kJ/mol